Calculated positions (Å), relaxed molecules. Atoms in the order of the SMILES, hydrogens last

C#C/C=N\COC(F)(F)F

atom x y z
C1 1.713 0.867 2.578
C2 0.633 1.013 2.058
C3 -0.644 1.161 1.418
N4 -1.063 0.442 0.449
C5 -0.183 -0.593 -0.023
O6 -0.792 -1.292 -1.104
C7 -0.522 -0.809 -2.324
F8 -1.227 -1.492 -3.204
F9 -0.816 0.485 -2.451
F10 0.776 -0.933 -2.640
H11 2.663 0.745 3.039
H12 -1.298 1.940 1.790
H13 0.783 -0.190 -0.334
H14 -0.024 -1.345 0.747

CC(=O)C[C@@H](CC=O)C1CCC1

atom x y z
C1 -2.715 1.869 -1.963
C2 -1.639 0.823 -1.831
O3 -1.284 0.153 -2.778
C4 -1.036 0.665 -0.455
C5 0.166 -0.269 -0.380
C6 1.358 0.206 -1.207
C7 1.942 1.546 -0.872
O8 1.530 2.314 -0.031
C9 0.550 -0.519 1.067
C10 1.612 -1.602 1.372
C11 0.783 -1.999 2.613
C12 -0.435 -1.307 1.963
H13 -3.475 1.733 -1.194
H14 -2.277 2.855 -1.808
H15 -3.167 1.820 -2.949
H16 -1.835 0.281 0.189
H17 -0.789 1.653 -0.064
H18 -0.139 -1.228 -0.810
H19 1.103 0.229 -2.270
H20 2.181 -0.514 -1.126
H21 2.824 1.821 -1.479
H22 0.825 0.419 1.551
H23 2.643 -1.289 1.523
H24 1.583 -2.389 0.616
H25 0.699 -3.057 2.851
H26 1.115 -1.458 3.497
H27 -1.108 -0.746 2.609
H28 -1.016 -2.011 1.365